**Conformers of O=C(Oc1cccc2ncccc12)[C@H]1CSC[C@H]2SCC[C@H]21 (computed, isolated molecules, atoms numbered as in the SMILES, hydrogens last, ±0.004 eV)**

conformer	shape	ΔE (eV)
1	O1-C2-O3-C4 -5°; C2-O3-C4-C5 64°; O1-C2-C14-C15 -11°; C2 on C14 equatorial; S19 on C18 equatorial; C21 on C22 axial	0.000
2	O1-C2-O3-C4 -1°; C2-O3-C4-C5 -100°; O1-C2-C14-C15 -8°; C2 on C14 equatorial; S19 on C18 equatorial; C21 on C22 axial	0.018
3	O1-C2-O3-C4 0°; C2-O3-C4-C5 -69°; O1-C2-C14-C15 -10°; C2 on C14 equatorial; S19 on C18 equatorial; C21 on C22 axial	0.029
4	O1-C2-O3-C4 0°; C2-O3-C4-C5 -70°; O1-C2-C14-C15 172°; C2 on C14 equatorial; S19 on C18 equatorial; C21 on C22 axial	0.058
5	O1-C2-O3-C4 1°; C2-O3-C4-C5 103°; O1-C2-C14-C15 -142°; C2 on C14 equatorial; S19 on C18 equatorial; C21 on C22 axial	0.064